**Calculated conformers (isolated molecules, atoms numbered as in the SMILES, hydrogens last, ±0.1 kcal/mol)**

**CO[C@]1(/C=N\O)C[C@H]2CCC[C@H]2c2ccncc21**

| conformer | shape | energy above the lowest (kcal/mol) |
| --- | --- | --- |
| 1 | C1-O2-C3-C4 -71°; O2-C3-C4-N5 178°; C4-N5-O6-H23 -178° | 0.00 |
| 2 | C1-O2-C3-C4 -72°; O2-C3-C4-N5 178°; C4-N5-O6-H23 -178° | 0.02 |
| 3 | C1-O2-C3-C4 179°; O2-C3-C4-N5 173°; C4-N5-O6-H23 -177° | 1.21 |
| 4 | C1-O2-C3-C4 -65°; O2-C3-C4-N5 -37°; C4-N5-O6-H23 8°; hydrogen bond O6-H···O2 1.79 Å | 1.86 |
| 5 | C1-O2-C3-C4 -55°; O2-C3-C4-N5 -42°; C4-N5-O6-H23 -180° | 2.38 |

**O/N=C/CSc1ncsn1**

| conformer | shape | energy above the lowest (kcal/mol) |
| --- | --- | --- |
| 1 | H11-O1-N2-C3 -180°; N2-C3-C4-S5 -114°; C3-C4-S5-C6 -76°; C4-S5-C6-N7 -180° | 0.00 |
| 2 | H11-O1-N2-C3 -180°; N2-C3-C4-S5 -114°; C3-C4-S5-C6 -77°; C4-S5-C6-N7 -2° | 1.09 |
| 3 | H11-O1-N2-C3 -180°; N2-C3-C4-S5 -115°; C3-C4-S5-C6 -166°; C4-S5-C6-N7 179° | 1.20 |
| 4 | H11-O1-N2-C3 -180°; N2-C3-C4-S5 -123°; C3-C4-S5-C6 76°; C4-S5-C6-N7 24° | 2.05 |
| 5 | H11-O1-N2-C3 -180°; N2-C3-C4-S5 -113°; C3-C4-S5-C6 -164°; C4-S5-C6-N7 -2° | 2.39 |